Computed bond dissociation enthalpy by substituent (gas phase, 298.15 K, ±0.02 eV)

substituent: molecule | product | bond dissociation enthalpy (eV)
vinyl: C=CCOC(=O)C(N)OC(C)=O | [CH2]C=C + CC(=O)OC(N)C([O])=O | 3.257
ethynyl: C#CCOC(=O)C(N)OC(C)=O | C#C[CH2] + CC(=O)OC(N)C([O])=O | 3.265
cyano: CC(=O)OC(N)C(=O)OCC#N | CC(=O)OC(N)C([O])=O + [CH2]C#N | 3.351
phenyl: CC(=O)OC(N)C(=O)OCc1ccccc1 | CC(=O)OC(N)C([O])=O + [CH2]c1ccccc1 | 3.354
formyl: CC(=O)OC(N)C(=O)OCC=O | CC(=O)OC(N)C([O])=O + [CH2]C=O | 3.530
methylthio: CSCOC(=O)C(N)OC(C)=O | [CH2]SC + CC(=O)OC(N)C([O])=O | 3.586
acetyl: CC(=O)COC(=O)C(N)OC(C)=O | [CH2]C(C)=O + CC(=O)OC(N)C([O])=O | 3.591
carboxy: CC(=O)OC(N)C(=O)OCC(=O)O | CC(=O)OC(N)C([O])=O + [CH2]C(=O)O | 3.609
mercapto: CC(=O)OC(N)C(=O)OCS | CC(=O)OC(N)C([O])=O + [CH2]S | 3.638
methoxycarbonyl: COC(=O)COC(=O)C(N)OC(C)=O | [CH2]C(=O)OC + CC(=O)OC(N)C([O])=O | 3.653
chloro: CC(=O)OC(N)C(=O)OCCl | CC(=O)OC(N)C([O])=O + [CH2]Cl | 3.735
bromo: CC(=O)OC(N)C(=O)OCBr | CC(=O)OC(N)C([O])=O + [CH2]Br | 3.741
carbamoyl: CC(=O)OC(N)C(=O)OCC(N)=O | CC(=O)OC(N)C([O])=O + [CH2]C(N)=O | 3.762
dimethylamino: CC(=O)OC(N)C(=O)OCN(C)C | CC(=O)OC(N)C([O])=O + [CH2]N(C)C | 3.769
acetamido: CC(=O)NCOC(=O)C(N)OC(C)=O | [CH2]NC(C)=O + CC(=O)OC(N)C([O])=O | 3.790
nitro: CC(=O)OC(N)C(=O)OC[N+](=O)[O-] | CC(=O)OC(N)C([O])=O + [CH2][N+](=O)[O-] | 3.806
cyclopropyl: CC(=O)OC(N)C(=O)OCC1CC1 | CC(=O)OC(N)C([O])=O + [CH2]C1CC1 | 3.822
trifluoromethyl: CC(=O)OC(N)C(=O)OCC(F)(F)F | CC(=O)OC(N)C([O])=O + [CH2]C(F)(F)F | 3.834
amino: CC(=O)OC(N)C(=O)OCN | CC(=O)OC(N)C([O])=O + [CH2]N | 3.839
H: COC(=O)C(N)OC(C)=O | [CH3] + CC(=O)OC(N)C([O])=O | 3.842
methyl: CCOC(=O)C(N)OC(C)=O | [CH2]C + CC(=O)OC(N)C([O])=O | 3.933
methylsulfonyl: CC(=O)OC(N)C(=O)OCS(C)(=O)=O | CC(=O)OC(N)C([O])=O + [CH2]S(C)(=O)=O | 3.936
methoxy: COCOC(=O)C(N)OC(C)=O | [CH2]OC + CC(=O)OC(N)C([O])=O | 3.941
ethyl: CCCOC(=O)C(N)OC(C)=O | [CH2]CC + CC(=O)OC(N)C([O])=O | 3.948
hydroxymethyl: CC(=O)OC(N)C(=O)OCCO | CC(=O)OC(N)C([O])=O + [CH2]CO | 3.969
isopropyl: CC(=O)OC(N)C(=O)OCC(C)C | CC(=O)OC(N)C([O])=O + [CH2]C(C)C | 3.990
acetoxy: CC(=O)OCOC(=O)C(N)OC(C)=O | [CH2]OC(C)=O + CC(=O)OC(N)C([O])=O | 3.994
tert-butyl: CC(=O)OC(N)C(=O)OCC(C)(C)C | CC(=O)OC(N)C([O])=O + [CH2]C(C)(C)C | 4.001
benzyl: CC(=O)OC(N)C(=O)OCCc1ccccc1 | CC(=O)OC(N)C([O])=O + [CH2]Cc1ccccc1 | 4.007
aminomethyl: CC(=O)OC(N)C(=O)OCCN | CC(=O)OC(N)C([O])=O + [CH2]CN | 4.027
hydroxy: CC(=O)OC(N)C(=O)OCO | CC(=O)OC(N)C([O])=O + [CH2]O | 4.043
fluoro: CC(=O)OC(N)C(=O)OCF | CC(=O)OC(N)C([O])=O + [CH2]F | 4.051

aminomethyl: NCCC(=O)Nc1ccccc1 | NCCC(=O)Nc1c[c]ccc1 + [H] | 4.871
acetamido: CC(=O)NCC(=O)Nc1ccccc1 | CC(=O)NCC(=O)Nc1c[c]ccc1 + [H] | 4.875
carbamoyl: NC(=O)CC(=O)Nc1ccccc1 | NC(=O)CC(=O)Nc1c[c]ccc1 + [H] | 4.878
amino: NCC(=O)Nc1ccccc1 | NCC(=O)Nc1c[c]ccc1 + [H] | 4.878
dimethylamino: CN(C)CC(=O)Nc1ccccc1 | CN(C)CC(=O)Nc1c[c]ccc1 + [H] | 4.878
acetyl: CC(=O)CC(=O)Nc1ccccc1 | CC(=O)CC(=O)Nc1c[c]ccc1 + [H] | 4.879
tert-butyl: CC(C)(C)CC(=O)Nc1ccccc1 | CC(C)(C)CC(=O)Nc1c[c]ccc1 + [H] | 4.879
carboxy: O=C(O)CC(=O)Nc1ccccc1 | O=C(O)CC(=O)Nc1c[c]ccc1 + [H] | 4.879
methoxycarbonyl: COC(=O)CC(=O)Nc1ccccc1 | COC(=O)CC(=O)Nc1c[c]ccc1 + [H] | 4.879
formyl: O=CCC(=O)Nc1ccccc1 | O=CCC(=O)Nc1c[c]ccc1 + [H] | 4.879
benzyl: O=C(CCc1ccccc1)Nc1ccccc1 | O=C(CCc1ccccc1)Nc1c[c]ccc1 + [H] | 4.880
cyclopropyl: O=C(CC1CC1)Nc1ccccc1 | O=C(CC1CC1)Nc1c[c]ccc1 + [H] | 4.880
ethyl: CCCC(=O)Nc1ccccc1 | CCCC(=O)Nc1c[c]ccc1 + [H] | 4.880
vinyl: C=CCC(=O)Nc1ccccc1 | C=CCC(=O)Nc1c[c]ccc1 + [H] | 4.880
methyl: CCC(=O)Nc1ccccc1 | CCC(=O)Nc1c[c]ccc1 + [H] | 4.880
methoxy: COCC(=O)Nc1ccccc1 | COCC(=O)Nc1c[c]ccc1 + [H] | 4.881
phenyl: O=C(Cc1ccccc1)Nc1ccccc1 | O=C(Cc1ccccc1)Nc1c[c]ccc1 + [H] | 4.881
isopropyl: CC(C)CC(=O)Nc1ccccc1 | CC(C)CC(=O)Nc1c[c]ccc1 + [H] | 4.881
acetoxy: CC(=O)OCC(=O)Nc1ccccc1 | CC(=O)OCC(=O)Nc1c[c]ccc1 + [H] | 4.881
methylthio: CSCC(=O)Nc1ccccc1 | CSCC(=O)Nc1c[c]ccc1 + [H] | 4.882
ethynyl: C#CCC(=O)Nc1ccccc1 | C#CCC(=O)Nc1c[c]ccc1 + [H] | 4.883
mercapto: O=C(CS)Nc1ccccc1 | O=C(CS)Nc1c[c]ccc1 + [H] | 4.884
hydroxy: O=C(CO)Nc1ccccc1 | O=C(CO)Nc1c[c]ccc1 + [H] | 4.885
hydroxymethyl: O=C(CCO)Nc1ccccc1 | O=C(CCO)Nc1c[c]ccc1 + [H] | 4.886
fluoro: O=C(CF)Nc1ccccc1 | O=C(CF)Nc1c[c]ccc1 + [H] | 4.886
bromo: O=C(CBr)Nc1ccccc1 | O=C(CBr)Nc1c[c]ccc1 + [H] | 4.887
chloro: O=C(CCl)Nc1ccccc1 | O=C(CCl)Nc1c[c]ccc1 + [H] | 4.887
methylsulfonyl: CS(=O)(=O)CC(=O)Nc1ccccc1 | CS(=O)(=O)CC(=O)Nc1c[c]ccc1 + [H] | 4.888
trifluoromethyl: O=C(CC(F)(F)F)Nc1ccccc1 | O=C(CC(F)(F)F)Nc1c[c]ccc1 + [H] | 4.888
cyano: N#CCC(=O)Nc1ccccc1 | N#CCC(=O)Nc1c[c]ccc1 + [H] | 4.891
nitro: O=C(C[N+](=O)[O-])Nc1ccccc1 | O=C(C[N+](=O)[O-])Nc1c[c]ccc1 + [H] | 4.892

acetyl: COC(NC(=O)c1ccccc1)C(C)=O | COC(NC(=O)c1c[c]ccc1)C(C)=O + [H] | 4.887
aminomethyl: COC(CN)NC(=O)c1ccccc1 | COC(CN)NC(=O)c1c[c]ccc1 + [H] | 4.887
dimethylamino: COC(NC(=O)c1ccccc1)N(C)C | COC(NC(=O)c1c[c]ccc1)N(C)C + [H] | 4.889
isopropyl: COC(NC(=O)c1ccccc1)C(C)C | COC(NC(=O)c1c[c]ccc1)C(C)C + [H] | 4.890
cyclopropyl: COC(NC(=O)c1ccccc1)C1CC1 | COC(NC(=O)c1c[c]ccc1)C1CC1 + [H] | 4.890
ethyl: CCC(NC(=O)c1ccccc1)OC | CCC(NC(=O)c1c[c]ccc1)OC + [H] | 4.891
amino: COC(N)NC(=O)c1ccccc1 | COC(N)NC(=O)c1c[c]ccc1 + [H] | 4.891
methyl: COC(C)NC(=O)c1ccccc1 | COC(C)NC(=O)c1c[c]ccc1 + [H] | 4.891
phenyl: COC(NC(=O)c1ccccc1)c1ccccc1 | COC(NC(=O)c1c[c]ccc1)c1ccccc1 + [H] | 4.891
hydroxymethyl: COC(CO)NC(=O)c1ccccc1 | COC(CO)NC(=O)c1c[c]ccc1 + [H] | 4.892
methoxy: COC(NC(=O)c1ccccc1)OC | COC(NC(=O)c1c[c]ccc1)OC + [H] | 4.892
carbamoyl: COC(NC(=O)c1ccccc1)C(N)=O | COC(NC(=O)c1c[c]ccc1)C(N)=O + [H] | 4.893
vinyl: C=CC(NC(=O)c1ccccc1)OC | C=CC(NC(=O)c1c[c]ccc1)OC + [H] | 4.893
tert-butyl: COC(NC(=O)c1ccccc1)C(C)(C)C | COC(NC(=O)c1c[c]ccc1)C(C)(C)C + [H] | 4.894
H: COCNC(=O)c1ccccc1 | COCNC(=O)c1c[c]ccc1 + [H] | 4.894
methylthio: COC(NC(=O)c1ccccc1)SC | COC(NC(=O)c1c[c]ccc1)SC + [H] | 4.894
acetoxy: COC(NC(=O)c1ccccc1)OC(C)=O | COC(NC(=O)c1c[c]ccc1)OC(C)=O + [H] | 4.894
acetamido: COC(NC(C)=O)NC(=O)c1ccccc1 | COC(NC(C)=O)NC(=O)c1c[c]ccc1 + [H] | 4.896
mercapto: COC(S)NC(=O)c1ccccc1 | COC(S)NC(=O)c1c[c]ccc1 + [H] | 4.896
ethynyl: C#CC(NC(=O)c1ccccc1)OC | C#CC(NC(=O)c1c[c]ccc1)OC + [H] | 4.898
carboxy: COC(NC(=O)c1ccccc1)C(=O)O | COC(NC(=O)c1c[c]ccc1)C(=O)O + [H] | 4.898
hydroxy: COC(O)NC(=O)c1ccccc1 | COC(O)NC(=O)c1c[c]ccc1 + [H] | 4.900
methoxycarbonyl: COC(=O)C(NC(=O)c1ccccc1)OC | COC(=O)C(NC(=O)c1c[c]ccc1)OC + [H] | 4.900
bromo: COC(Br)NC(=O)c1ccccc1 | COC(Br)NC(=O)c1c[c]ccc1 + [H] | 4.900
fluoro: COC(F)NC(=O)c1ccccc1 | COC(F)NC(=O)c1c[c]ccc1 + [H] | 4.901
formyl: COC(C=O)NC(=O)c1ccccc1 | COC(C=O)NC(=O)c1c[c]ccc1 + [H] | 4.901
chloro: COC(Cl)NC(=O)c1ccccc1 | COC(Cl)NC(=O)c1c[c]ccc1 + [H] | 4.901
methylsulfonyl: COC(NC(=O)c1ccccc1)S(C)(=O)=O | COC(NC(=O)c1c[c]ccc1)S(C)(=O)=O + [H] | 4.902
cyano: COC(C#N)NC(=O)c1ccccc1 | COC(C#N)NC(=O)c1c[c]ccc1 + [H] | 4.904
nitro: COC(NC(=O)c1ccccc1)[N+](=O)[O-] | COC(NC(=O)c1c[c]ccc1)[N+](=O)[O-] + [H] | 4.905
trifluoromethyl: COC(NC(=O)c1ccccc1)C(F)(F)F | COC(NC(=O)c1c[c]ccc1)C(F)(F)F + [H] | 4.907